## Isomers, computed (gas phase, 298.15 K, machine-learned potential, ±0.2 kcal/mol)

### C10H10FNO2

isomer: enthalpy above the lowest of these (kcal/mol)
- O=C(O)C/C=N/Cc1ccc(F)cc1: 0.0
- O=C(O)C/C=N\Cc1ccc(F)cc1: 4.3

### C8H16O2

- C[C@H]1OCCC[C@@H]1CCO: 0.0
- C[C@H]1OCCC[C@H]1CCO: 0.3